Distorted molecules, computed positions (Å) and forces (eV/Å, ±0.009). Atoms in the order of the SMILES, hydrogens last

CC(C)CC(=N)OC[Si](C)(C)C

Energy above the relaxed shape: 5.268 eV

atom,x (Å),y (Å),z (Å),Fx (eV/Å),Fy (eV/Å),Fz (eV/Å)
C1,3.377,0.916,0.148,4.144,-1.464,-5.695
C2,2.656,0.556,-1.291,-1.818,-1.523,4.678
C3,3.384,0.954,-2.484,2.696,-6.295,-0.603
C4,1.305,1.351,-1.178,1.319,-5.614,-1.238
C5,0.543,0.815,-0.049,-0.926,11.061,3.879
N6,0.093,1.760,0.812,-2.424,-10.650,0.703
O7,0.227,-0.358,0.135,2.003,-3.860,-4.404
C8,-0.435,-0.788,1.184,-2.391,-4.565,1.709
Si9,-2.258,-1.122,0.889,-1.337,2.820,-2.143
C10,-3.125,-1.606,2.358,1.231,-0.857,3.171
C11,-3.074,0.558,0.200,0.144,-0.479,7.227
C12,-2.530,-2.318,-0.472,-0.078,-4.510,1.034
H13,3.077,0.505,1.053,-1.146,-0.411,1.327
H14,3.593,1.953,0.056,-0.324,1.118,0.846
H15,4.467,0.488,-0.091,-1.900,0.581,0.981
H16,2.479,-0.619,-1.233,0.085,2.458,-0.439
H17,3.596,1.917,-2.537,1.117,4.430,-0.121
H18,4.424,0.292,-2.408,-2.266,1.921,-0.692
H19,2.869,0.647,-3.406,0.148,0.025,0.321
H20,0.775,0.880,-1.970,-0.794,0.652,-1.724
H21,1.538,2.363,-1.281,-0.449,1.551,0.323
H22,0.395,2.578,0.668,3.063,7.622,-1.959
H23,0.018,-1.753,1.495,-0.184,-0.071,-0.561
H24,-0.283,-0.283,2.039,0.316,2.698,2.742
H25,-2.711,-2.543,2.805,-0.390,0.340,-0.528
H26,-2.984,-0.903,3.202,-0.185,0.019,-0.556
H27,-4.161,-1.737,2.215,-1.206,-0.173,-0.277
H28,-2.831,1.417,1.050,-0.677,-2.127,-1.879
H29,-2.553,0.888,-0.557,2.440,1.652,-4.376
H30,-4.124,0.565,0.061,-0.930,-0.241,-0.322
H31,-2.041,-1.995,-1.336,1.336,0.343,-1.362
H32,-2.066,-3.467,-0.141,-1.124,3.158,-1.077
H33,-3.548,-2.548,-0.880,0.509,0.393,1.012

Bond to hydrogen, length, relaxed length, force on H away from its neighbour:
C1–H13 1.038 1.089 1.651
C1–H14 1.063 1.093 0.951
C1–H15 1.195 1.090 -2.137
C2–H16 1.190 1.091 -2.462
C3–H17 0.987 1.092 4.566
C3–H18 1.235 1.090 -2.980
C3–H19 1.100 1.090 -0.345
C4–H20 1.063 1.092 1.391
C4–H21 1.044 1.092 1.372
N6–H22 0.884 1.014 8.421
C8–H23 1.110 1.091 -0.170
C8–H24 1.005 1.090 3.738
C10–H25 1.118 1.091 -0.641
C10–H26 1.107 1.091 -0.435
C10–H27 1.054 1.091 1.244
C11–H28 1.233 1.089 -2.911
C11–H29 0.976 1.091 5.253
C11–H30 1.059 1.092 0.963
C12–H31 1.044 1.091 1.859
C12–H32 1.283 1.091 -3.514
C12–H33 1.121 1.090 -0.912

NCC(O)(O)CC(N)=O

Energy above the relaxed shape: 3.735 eV

atom,x (Å),y (Å),z (Å),Fx (eV/Å),Fy (eV/Å),Fz (eV/Å)
N1,-2.272,-1.596,-0.064,-2.137,1.114,-6.368
C2,-1.545,-0.608,0.563,-1.417,0.152,6.748
C3,-0.444,-0.092,-0.220,3.832,-4.971,2.850
O4,-0.954,0.550,-1.169,-3.442,2.442,-4.640
O5,0.381,-1.254,-0.637,-1.307,-0.879,-0.670
C6,0.559,0.682,0.528,-1.341,4.435,4.807
C7,1.622,1.325,-0.210,4.414,-1.970,-3.293
N8,2.928,0.949,0.009,-5.030,-5.619,9.985
O9,1.556,1.838,-1.302,-2.719,2.230,-1.610
H10,-2.952,-2.135,0.410,-0.472,0.000,0.845
H11,-2.780,-1.069,-0.949,1.336,-2.228,2.756
H12,-1.313,-1.071,1.576,1.010,0.441,-1.173
H13,-2.115,0.250,0.997,-0.082,0.016,-0.953
H14,-0.266,1.002,-1.603,1.314,1.310,-1.463
H15,-0.245,-2.007,-0.889,0.942,1.702,0.576
H16,1.009,0.224,1.409,-0.476,-0.470,-0.215
H17,-0.038,1.691,1.022,1.260,-2.654,-1.180
H18,3.056,0.243,0.982,-0.073,2.937,-3.947
H19,3.708,1.187,-0.398,4.387,2.010,-3.055

Bond to hydrogen, length, relaxed length, force on H away from its neighbour:
N1–H10 0.989 1.010 0.730
N1–H11 1.148 1.011 -3.737
C2–H12 1.138 1.089 -1.018
C2–H13 1.118 1.094 -0.316
O4–H14 0.931 0.969 2.290
O5–H15 1.011 0.967 -1.994
C6–H16 1.090 1.089 -0.173
C6–H17 1.272 1.089 -3.154
N8–H18 1.209 1.003 -4.900
N8–H19 0.911 1.006 5.644